**Calculated enthalpies of homolysis (isolated molecules, 298.15 K, ±0.5 kcal/mol)**

O=CC(CC1CC1)OC(F)(F)F

bond	radicals formed	enthalpy of homolysis (kcal/mol)
C-C	formyl radical ([CH]=O) + FC(F)(F)O[CH]CC1CC1	80.3
C-C	O=C[CH]OC(F)(F)F + [CH2]C1CC1	77.9
C-C	[CH2]C(C=O)OC(F)(F)F + [CH]1CC1	99.7
C-O	O=C[CH]CC1CC1 + [O]C(F)(F)F	87.5
C-O	[O]C(C=O)CC1CC1 + F[C](F)F	103.5
C-F	O=CC(CC1CC1)O[C](F)F + fluorine atom ([F])	127.5
C-H	O=[C]C(CC1CC1)OC(F)(F)F + hydrogen atom ([H])	90.1
C-H	O=C[C](CC1CC1)OC(F)(F)F + hydrogen atom ([H])	88.1
C-H	O=CC([CH]C1CC1)OC(F)(F)F + hydrogen atom ([H])	97.5
C-H	O=CC(C[C]1CC1)OC(F)(F)F + hydrogen atom ([H])	106.6
C-H	O=CC(CC1[CH]C1)OC(F)(F)F + hydrogen atom ([H])	108.5

O=CC(CC1CO1)C(=O)O

bond	radicals formed	enthalpy of homolysis (kcal/mol)
C-C	formyl radical ([CH]=O) + O=C(O)[CH]CC1CO1	75.2
C-C	O=C[CH]C(=O)O + [CH2]C1CO1	78.3
C-C	[CH2]C(C=O)C(=O)O + [CH]1CO1	97.5
C-C	O=C[CH]CC1CO1 + O=[C]O	80.9
C-O	O=[C]C(C=O)CC1CO1 + hydroxyl radical ([OH])	109.1
C-H	O=[C]C(CC1CO1)C(=O)O + hydrogen atom ([H])	89.9
C-H	O=C[C](CC1CO1)C(=O)O + hydrogen atom ([H])	86.0
C-H	O=CC([CH]C1CO1)C(=O)O + hydrogen atom ([H])	97.6
C-H	O=CC(C[C]1CO1)C(=O)O + hydrogen atom ([H])	103.4
C-H	O=CC(CC1[CH]O1)C(=O)O + hydrogen atom ([H])	104.0
O-H	[O]C(=O)C(C=O)CC1CO1 + hydrogen atom ([H])	110.6

O=CC(CCC(=O)O)c1cccs1

bond	radicals formed	enthalpy of homolysis (kcal/mol)
C-C	formyl radical ([CH]=O) + O=C(O)CC[CH]c1cccs1	68.4
C-C	O=C[CH]c1cccs1 + [CH2]CC(=O)O	69.7
C-C	[CH2]C(C=O)c1cccs1 + [CH2]C(=O)O	88.3
C-C	[CH2]CC(C=O)c1cccs1 + O=[C]O	94.2
C-O	O=[C]CCC(C=O)c1cccs1 + hydroxyl radical ([OH])	109.9
C-C	O=C[CH]CCC(=O)O + [c]1cccs1	98.6
C-H	O=[C]C(CCC(=O)O)c1cccs1 + hydrogen atom ([H])	90.6
C-H	O=C[C](CCC(=O)O)c1cccs1 + hydrogen atom ([H])	78.3
C-H	O=CC([CH]CC(=O)O)c1cccs1 + hydrogen atom ([H])	100.1
C-H	O=CC(C[CH]C(=O)O)c1cccs1 + hydrogen atom ([H])	94.9
O-H	[O]C(=O)CCC(C=O)c1cccs1 + hydrogen atom ([H])	110.2
C-H	O=CC(CCC(=O)O)c1[c]ccs1 + hydrogen atom ([H])	115.8
C-H	O=CC(CCC(=O)O)c1c[c]cs1 + hydrogen atom ([H])	115.6
C-H	O=CC(CCC(=O)O)c1cc[c]s1 + hydrogen atom ([H])	117.7